Electron affinities of radicals (calculated, gas phase, 298.15 K, ±2 kJ/mol)

radical	anion	electron affinity (kJ/mol)
[CH2]S(=O)(=O)C(=O)C=CCO	[CH2-]S(=O)(=O)C(=O)C=CCO	267.0
[CH2]S(=O)(=O)C(O)C=CC=O	[CH2-]S(=O)(=O)C(O)C=CC=O	281.9
CS(=O)(=O)[C](O)C=CC=O	CS(=O)(=O)[C-](O)C=CC=O	285.5